Proton affinities (calculated, gas phase, 298.15 K, machine-learned potential, ±0.5 kcal/mol)

**C=COC(C=C)COC**

ion formed: atom; proton affinity (kcal/mol)
C=COC(C=C)C[OH+]C: O; 201.6
C=C[OH+]C(C=C)COC: O; 201.2

**C=COC(C=C)N(C)C**

C=COC(C=C)[NH+](C)C: N; 226.0

**C=COC(C=C)S(C)=O**

C=COC(C=C)S(C)=[OH+]: O; 213.5

**C=COC(C=C)SC**

C=COC(C=C)[SH+]C: S; 201.9

**C=COC(Cl)C=C**

C=C[OH+]C(Cl)C=C: O; 180.0

**C=COC(F)C=C**

C=C[OH+]C(F)C=C: O; 180.6